**Electron affinities of radicals (calculated, gas phase, 298.15 K, from a machine-learned potential, ±1.9 kJ/mol)**

radical: anion; electron affinity (kJ/mol)
- O=CC1=CC(C(F)(F)F)=N[N]1: O=Cc1cc(C(F)(F)F)n[n-]1; 425
- O=CC1=N[N]C(C2CO2)=C1: O=Cc1cc(C2CO2)[n-]n1; 363
- [O]Cc1cc(C=O)[nH]n1: O=Cc1cc(C[O-])n[nH]1; 223
- O=CC1=CC(CO)=N[N]1: O=Cc1cc(CO)n[n-]1; 373
- O=CC1=CC(Cl)=N[N]1: O=Cc1cc(Cl)n[n-]1; 377
- O=CC1=CC(F)=N[N]1: O=Cc1cc(F)n[n-]1; 369
- [O]c1cc(C=O)n[nH]1: O=Cc1cc([O-])[nH]n1; 268
- O=CC1=N[N]C(O)=C1: O=Cc1cc(O)[n-]n1; 323
- [O]c1cc(C=O)[nH]n1: O=Cc1cc([O-])n[nH]1; 245
- O=CC1=CC(O)=N[N]1: O=Cc1cc(O)n[n-]1; 323
- O=CC1=CC=N[N]1: O=Cc1ccn[n-]1; 361